**Electron affinities of radicals, calculated (gas phase, 298.15 K, from a machine-learned potential, ±0.5 kcal/mol)**

| radical | anion | electron affinity (kcal/mol) |
| --- | --- | --- |
| [CH2]C(=O)c1nc(Br)co1 | [CH2-]C(=O)c1nc(Br)co1 | 56.1 |